Conformers (calculated, isolated molecules, atoms numbered as in the SMILES, hydrogens last, machine-learned potential, ±0.1 kcal/mol):

**C#C[C@H]1C=C[C@@H](c2cccs2)C=C1**

conformer,shape,ΔE (kcal/mol)
1,C5-C6-C7-C8 -117°,0.00
2,C5-C6-C7-C8 62°,0.31

**CC#C/C=C/C(=O)OCc1ccc(OC)cc1**

conformer,shape,ΔE (kcal/mol)
1,C4-C5-C6-O7 0°; C5-C6-O8-C9 -178°; C6-O8-C9-C10 85°; O8-C9-C10-C11 83°; C12-C13-O14-C15 -180°,0.00
2,C4-C5-C6-O7 -1°; C5-C6-O8-C9 -178°; C6-O8-C9-C10 86°; O8-C9-C10-C11 -94°; C12-C13-O14-C15 178°,0.14
3,C4-C5-C6-O7 1°; C5-C6-O8-C9 -178°; C6-O8-C9-C10 87°; O8-C9-C10-C11 88°; C12-C13-O14-C15 -2°,0.15
4,C4-C5-C6-O7 176°; C5-C6-O8-C9 177°; C6-O8-C9-C10 -85°; O8-C9-C10-C11 95°; C12-C13-O14-C15 0°,0.61
5,C4-C5-C6-O7 0°; C5-C6-O8-C9 179°; C6-O8-C9-C10 -180°; O8-C9-C10-C11 89°; C12-C13-O14-C15 -1°,0.74

**CC#C/C=C\C(=O)OCc1ccc(OC)cc1**

conformer,shape,ΔE (kcal/mol)
1,C4-C5-C6-O7 -178°; C5-C6-O8-C9 -180°; C6-O8-C9-C10 180°; O8-C9-C10-C11 -96°; C12-C13-O14-C15 -1°,0.00
2,C4-C5-C6-O7 0°; C5-C6-O8-C9 178°; C6-O8-C9-C10 -85°; O8-C9-C10-C11 97°; C12-C13-O14-C15 0°,0.39
3,C4-C5-C6-O7 3°; C5-C6-O8-C9 -178°; C6-O8-C9-C10 86°; O8-C9-C10-C11 -97°; C12-C13-O14-C15 1°,0.40
4,C4-C5-C6-O7 2°; C5-C6-O8-C9 -179°; C6-O8-C9-C10 88°; O8-C9-C10-C11 90°; C12-C13-O14-C15 0°,0.47
5,C4-C5-C6-O7 -3°; C5-C6-O8-C9 178°; C6-O8-C9-C10 -88°; O8-C9-C10-C11 91°; C12-C13-O14-C15 -179°,0.53

**C=C[C@@H](O)OC(=O)CNC(C)=O**

conformer,shape,ΔE (kcal/mol)
1,C1-C2-C3-O4 11°; C2-C3-O4-H17 -170°; C2-C3-O5-C6 173°; C3-O5-C6-O7 2°; O5-C6-C8-N9 180°; hydrogen bond O4-H···O7 2.19 Å,0.00
2,C1-C2-C3-O4 11°; C2-C3-O4-H17 -171°; C2-C3-O5-C6 173°; C3-O5-C6-O7 2°; O5-C6-C8-N9 -173°; hydrogen bond O4-H···O7 2.16 Å,1.00
3,C1-C2-C3-O4 -134°; C2-C3-O4-H17 -169°; C2-C3-O5-C6 175°; C3-O5-C6-O7 1°; O5-C6-C8-N9 168°; hydrogen bond O4-H···O7 2.17 Å,1.11
4,C1-C2-C3-O4 7°; C2-C3-O4-H17 -171°; C2-C3-O5-C6 172°; C3-O5-C6-O7 5°; O5-C6-C8-N9 18°; hydrogen bond O4-H···O7 2.15 Å,1.12
5,C1-C2-C3-O4 129°; C2-C3-O4-H17 -174°; C2-C3-O5-C6 176°; C3-O5-C6-O7 2°; O5-C6-C8-N9 -173°; hydrogen bond O4-H···O7 2.15 Å,1.17